**Bond dissociation enthalpies (computed, isolated molecules, 298.15 K, from a machine-learned potential, ±2 kJ/mol)**

NC(=O)c1nc([N+](=O)[O-])co1:

| bond | radicals formed | bond dissociation enthalpy (kJ/mol) |
| --- | --- | --- |
| C-H | NC(=O)c1nc([N+](=O)[O-])[c]o1 + hydrogen atom, [H] | 519.9 |
| N-H | [NH]C(=O)c1nc([N+](=O)[O-])co1 + hydrogen atom, [H] | 489.9 |
| C-C | N[C]=O + O=[N+]([O-])c1co[c]n1 | 453.0 |
| C-N | amino radical, [NH2] + O=[C]c1nc([N+](=O)[O-])co1 | 440.3 |
| C-N | NC(=O)c1n[c]co1 + O=[N+][O-] | 306.9 |

NC(=O)c1ncco1:

| bond | radicals formed | bond dissociation enthalpy (kJ/mol) |
| --- | --- | --- |
| C-H | NC(=O)c1nc[c]o1 + hydrogen atom, [H] | 509.5 |
| C-H | NC(=O)c1n[c]co1 + hydrogen atom, [H] | 499.8 |
| N-H | [NH]C(=O)c1ncco1 + hydrogen atom, [H] | 484.9 |
| C-C | N[C]=O + [c]1ncco1 | 449.9 |
| C-N | amino radical, [NH2] + O=[C]c1ncco1 | 433.9 |

NCc1coc(-c2ccccc2)n1:

| bond | radicals formed | bond dissociation enthalpy (kJ/mol) |
| --- | --- | --- |
| C-C | NCc1co[c]n1 + phenyl radical, [c]1ccccc1 | 534.4 |
| C-H | NCc1[c]oc(-c2ccccc2)n1 + hydrogen atom, [H] | 507.8 |
| C-H | NCc1coc(-c2[c]cccc2)n1 + hydrogen atom, [H] | 476.1 |
| C-H | NCc1coc(-c2cc[c]cc2)n1 + hydrogen atom, [H] | 472.7 |
| C-H | NCc1coc(-c2c[c]ccc2)n1 + hydrogen atom, [H] | 472.6 |
| C-C | [CH2]N + [c]1coc(-c2ccccc2)n1 | 433.9 |
| N-H | [NH]Cc1coc(-c2ccccc2)n1 + hydrogen atom, [H] | 419.1 |
| C-H | N[CH]c1coc(-c2ccccc2)n1 + hydrogen atom, [H] | 347.4 |
| C-N | amino radical, [NH2] + [CH2]c1coc(-c2ccccc2)n1 | 312.8 |

NCc1coc(C2CC2)n1:

| bond | radicals formed | bond dissociation enthalpy (kJ/mol) |
| --- | --- | --- |
| C-C | NCc1co[c]n1 + [CH]1CC1 | 512.8 |
| C-H | NCc1[c]oc(C2CC2)n1 + hydrogen atom, [H] | 507.9 |
| C-H | NCc1coc(C2[CH]C2)n1 + hydrogen atom, [H] | 456.4 |
| C-C | [CH2]N + [c]1coc(C2CC2)n1 | 433.0 |
| N-H | [NH]Cc1coc(C2CC2)n1 + hydrogen atom, [H] | 420.9 |
| C-H | NCc1coc([C]2CC2)n1 + hydrogen atom, [H] | 420.6 |
| C-H | N[CH]c1coc(C2CC2)n1 + hydrogen atom, [H] | 340.4 |
| C-N | amino radical, [NH2] + [CH2]c1coc(C2CC2)n1 | 311.5 |

NCc1coc(C=O)n1:

| bond | radicals formed | bond dissociation enthalpy (kJ/mol) |
| --- | --- | --- |
| C-H | NCc1[c]oc(C=O)n1 + hydrogen atom, [H] | 507.7 |
| C-C | [CH2]N + O=Cc1n[c]co1 | 434.9 |
| C-C | NCc1co[c]n1 + formyl radical, [CH]=O | 427.1 |
| N-H | [NH]Cc1coc(C=O)n1 + hydrogen atom, [H] | 423.1 |
| C-H | NCc1coc([C]=O)n1 + hydrogen atom, [H] | 388.8 |
| C-H | N[CH]c1coc(C=O)n1 + hydrogen atom, [H] | 340.6 |
| C-N | amino radical, [NH2] + [CH2]c1coc(C=O)n1 | 315.4 |

NCc1coc(Cl)n1:

| bond | radicals formed | bond dissociation enthalpy (kJ/mol) |
| --- | --- | --- |
| C-H | NCc1[c]oc(Cl)n1 + hydrogen atom, [H] | 509.8 |
| C-C | [CH2]N + Clc1n[c]co1 | 436.7 |
| N-H | [NH]Cc1coc(Cl)n1 + hydrogen atom, [H] | 422.7 |
| C-Cl | NCc1co[c]n1 + chlorine atom, [Cl] | 415.7 |
| C-H | N[CH]c1coc(Cl)n1 + hydrogen atom, [H] | 339.1 |
| C-N | amino radical, [NH2] + [CH2]c1coc(Cl)n1 | 312.8 |